# Reaction enthalpies from bond strengths (calculated, gas phase, 298.15 K, bond dissociation enthalpies in kcal/mol, machine-learned potential, ±0.6 kcal/mol)

NCc1ccc(-c2ccccc2)cc1 + bromine, BrBr → NCBr + Brc1ccc(-c2ccccc2)cc1
Broken: C-C in NCc1ccc(-c2ccccc2)cc1 95.5, Br-Br in bromine, BrBr 46.0
Formed: C-Br in NCBr 68.1, C-Br in Brc1ccc(-c2ccccc2)cc1 82.5
ΔH = 141.5 - 150.6 = -9.1 kcal/mol